# Electron affinities of radicals (computed, gas phase, 298.15 K, ±0.03 eV)

{"radical": "CC(C)(C)c1cccc2cc([S])[nH]c12", "anion": "CC(C)(C)c1cccc2cc([S-])[nH]c12", "electron_affinity_ev": 2.372}
{"radical": "CC(C)(C)c1cccc2c1[N]C(S)=C2", "anion": "CC(C)(C)c1cccc2cc(S)[n-]c12", "electron_affinity_ev": 2.643}
{"radical": "CC(C)(C)c1cccc2c1[N]C([N+](=O)[O-])=C2", "anion": "CC(C)(C)c1cccc2cc([N+](=O)[O-])[n-]c12", "electron_affinity_ev": 3.330}